# Electron affinities of radicals, computed (isolated molecules, 298.15 K, ±2 kJ/mol)

| radical | anion | electron affinity (kJ/mol) |
| --- | --- | --- |
| N#CC1(C(N)CCO)CC([N]O)C1 | N#CC1(C(N)CCO)CC([N-]O)C1 | 116 |
| N#CC1(C([NH])CCO)CC(NO)C1 | N#CC1(C([NH-])CCO)CC(NO)C1 | 208 |
| N#CC1(C(N)CC[O])CC(NO)C1 | N#CC1(C(N)CC[O-])CC(NO)C1 | 267 |
| N#CC1(C(F)F)CC[N]c2ccncc21 | N#CC1(C(F)F)CC[N-]c2ccncc21 | 272 |